Computed positions (Å), displacements from the relaxed shape (Å), forces (eV/Å, ±0.009) and work on the way back, half of force times distance (eV), distorted molecules. Atoms in the order of the SMILES, hydrogens last

**C/C=C(\OC(F)(F)F)C1CC1**

{"atoms": ["C", "C", "C", "O", "C", "F", "F", "F", "C", "C", "C", "H", "H", "H", "H", "H", "H", "H", "H", "H"],
 "positions": [[-1.48, 1.943, -1.356], [-1.198, 0.433, -0.825], [-0.57, 0.262, 0.344], [-0.095, 1.218, 0.901], [1.17, 1.362, 1.284], [1.932, 1.283, 0.258], [1.358, 2.549, 1.891], [1.848, 0.523, 2.041], [0.112, -1.073, 0.579], [0.981, -1.676, 0.101], [-0.298, -2.449, -0.115], [-2.423, 2.022, -1.465], [-1.184, 2.178, -2.391], [-0.974, 2.554, -0.95], [-1.661, -0.553, -1.603], [-0.38, -1.516, 1.605], [1.682, -2.565, 0.893], [1.54, -1.233, -0.45], [-0.547, -3.297, 0.306], [-0.614, -2.151, -1.131]],
 "displacements": [[-0.101, 0.032, 0.058], [-0.08, -0.087, 0.113], [-0.116, 0.076, 0.178], [-0.031, -0.017, -0.124], [-0.068, -0.003, -0.038], [-0.09, 0.021, 0.013], [-0.056, -0.016, 0.038], [0.18, 0.059, -0.167], [0.274, 0.099, -0.082], [-0.127, 0.2, -0.14], [-0.077, -0.095, 0.146], [0.027, -0.095, -0.045], [-0.162, 0.141, 0.045], [-0.081, -0.093, -0.169], [-0.149, -0.256, -0.077], [0.088, -0.174, -0.079], [0.061, -0.104, -0.094], [-0.204, 0.123, 0.01], [0.074, -0.027, 0.161], [-0.162, 0.029, 0.169]],
 "forces": [[0.254, -10.72, -5.677], [-2.388, 0.079, -4.117], [-1.23, -9.897, -7.466], [3.033, 9.046, 7.333], [2.209, 1.207, 0.969], [1.217, 1.146, -4.162], [-1.208, -0.266, -0.599], [-1.653, -1.874, 2.588], [-21.928, 7.509, 14.504], [13.089, -19.016, 0.885], [1.508, 7.199, -5.986], [-6.718, 1.302, 0.352], [0.423, -1.27, -0.238], [5.803, 8.182, 6.65], [1.582, 3.309, 2.971], [1.791, 1.772, -1.298], [-1.192, 3.122, -2.061], [6.715, 3.934, -7.768], [-0.944, -3.612, 2.451], [-0.362, -1.155, 0.669]],
 "work": [[0.349], [0.141], [0.969], [0.579], [0.095], [0.07], [-0.025], [0.42], [3.227], [2.795], [0.837], [0.16], [0.129], [1.177], [0.656], [0.024], [0.102], [0.482], [-0.211], [-0.069]]}

Sum of the work: 11.907 eV. Energy above the relaxed shape: 11.099 eV

**O=C/C=C\Cc1ccccc1**

{"atoms": ["O", "C", "C", "C", "C", "C", "C", "C", "C", "C", "C", "H", "H", "H", "H", "H", "H", "H", "H", "H", "H"],
 "positions": [[0.395, 2.513, 3.886], [0.68, 1.917, 2.844], [0.624, 0.411, 2.805], [0.906, -0.313, 1.728], [1.28, 0.209, 0.327], [0.235, -0.218, -0.697], [0.586, -1.057, -1.687], [-0.422, -1.457, -2.67], [-1.724, -0.93, -2.545], [-1.989, -0.062, -1.549], [-1.025, 0.295, -0.558], [0.901, 2.446, 1.929], [0.342, -0.024, 3.75], [0.818, -1.381, 1.777], [1.413, 1.259, 0.338], [2.257, -0.227, 0.089], [1.563, -1.45, -1.813], [-0.152, -2.112, -3.476], [-2.448, -1.232, -3.31], [-3.008, 0.315, -1.395], [-1.299, 0.981, 0.216]],
 "displacements": [[0.009, -0.009, 0.011], [0.024, 0.013, -0.021], [0.002, -0.028, 0.006], [0.002, -0.022, 0.018], [-0.01, 0.006, -0.02], [-0.019, -0.024, -0.017], [0.018, 0.011, 0.03], [-0.025, -0.022, -0.019], [-0.038, -0.002, 0.011], [0.02, -0.008, -0.026], [0.019, -0.012, 0.032], [-0.036, 0.001, -0.019], [0.005, 0.026, 0.029], [-0.005, -0.012, -0.015], [-0.014, -0.024, 0.0], [0.009, 0.016, 0.016], [-0.009, 0.013, -0.016], [-0.014, 0.004, -0.025], [-0.011, -0.019, -0.03], [0.002, -0.03, 0.046], [0.005, 0.003, -0.004]],
 "forces": [[0.53, -0.457, -1.424], [-1.007, -0.952, 1.991], [0.216, 1.68, 0.229], [0.131, 0.26, -1.395], [0.001, -1.525, 1.003], [1.496, 1.377, 2.345], [-2.371, -1.916, -3.574], [0.948, 1.293, 2.015], [1.438, -1.765, -2.093], [-0.855, 1.641, 2.898], [-1.861, -0.529, -2.116], [0.239, 0.374, -0.387], [-0.017, -0.178, 0.05], [-0.007, -0.396, 0.083], [0.001, 1.041, -0.069], [-0.192, 0.015, -0.14], [0.774, -0.155, 0.143], [0.023, -0.209, -0.168], [0.066, 0.301, 0.543], [0.433, -0.053, -0.291], [0.015, 0.152, 0.357]],
 "work": [[0.003], [0.039], [0.023], [0.015], [0.015], [0.051], [0.085], [0.045], [0.037], [0.053], [0.048], [0.0], [0.002], [-0.002], [0.012], [0.002], [0.006], [-0.002], [0.011], [0.005], [0.0]]}

Sum of the work: 0.451 eV. Energy above the relaxed shape: 0.461 eV